## Computed conformers (gas phase, atoms numbered as in the SMILES, hydrogens last, machine-learned potential, ±0.004 eV)

### Cl[SiH2]CBr

conformer: shape, ΔE (eV)
1: Cl1-Si2-C3-Br4 180°, 0.000
2: Cl1-Si2-C3-Br4 67°, 0.055

### Cl[SiH2]Cc1ccc(Cl)cc1

1: Cl1-Si2-C3-C4 180°; Si2-C3-C4-C5 -89°, 0.000
2: Cl1-Si2-C3-C4 65°; Si2-C3-C4-C5 -89°, 0.009

### Clc1ccc(C[SiH2]Br)cc1

1: C4-C5-C6-Si7 -89°; C5-C6-Si7-Br8 -180°, 0.000
2: C4-C5-C6-Si7 -91°; C5-C6-Si7-Br8 65°, 0.008